Conformers, calculated (gas phase, atoms numbered as in the SMILES, hydrogens last, from a machine-learned potential, ±0.004 eV)

O[C@@H]1Cc2c[nH]cc2S[C@@H]1S[C@H]1CCCNC1

{"conformer": "1", "shape": "H18-O1-C2-C3 72°; S9-C10-S11-C12 73°; C10-S11-C12-C13 73°; S11 on C12 equatorial", "energy_above_the_lowest_ev": 0.000}
{"conformer": "2", "shape": "H18-O1-C2-C3 71°; S9-C10-S11-C12 -44°; C10-S11-C12-C13 103°; S11 on C12 equatorial", "energy_above_the_lowest_ev": 0.014}
{"conformer": "3", "shape": "H18-O1-C2-C3 83°; S9-C10-S11-C12 99°; C10-S11-C12-C13 172°; S11 on C12 equatorial", "energy_above_the_lowest_ev": 0.017}
{"conformer": "4", "shape": "H18-O1-C2-C3 69°; S9-C10-S11-C12 95°; C10-S11-C12-C13 169°; S11 on C12 equatorial", "energy_above_the_lowest_ev": 0.024}
{"conformer": "5", "shape": "H18-O1-C2-C3 72°; S9-C10-S11-C12 70°; C10-S11-C12-C13 -90°; S11 on C12 equatorial", "energy_above_the_lowest_ev": 0.075}

O=C(N[C@@H]1CCCCN1)c1nnon1

{"conformer": "1", "shape": "O1-C2-N3-C4 -2°; C2-N3-C4-C5 -89°; O1-C2-C10-N11 179°; N3 on C4 equatorial", "energy_above_the_lowest_ev": 0.000}
{"conformer": "2", "shape": "O1-C2-N3-C4 7°; C2-N3-C4-C5 -70°; O1-C2-C10-N11 -177°; N3 on C4 equatorial", "energy_above_the_lowest_ev": 0.085}
{"conformer": "3", "shape": "O1-C2-N3-C4 176°; C2-N3-C4-C5 -143°; O1-C2-C10-N11 -41°; N3 on C4 equatorial", "energy_above_the_lowest_ev": 0.149}
{"conformer": "4", "shape": "O1-C2-N3-C4 175°; C2-N3-C4-C5 -140°; O1-C2-C10-N11 127°; N3 on C4 equatorial", "energy_above_the_lowest_ev": 0.165}
{"conformer": "5", "shape": "O1-C2-N3-C4 -4°; C2-N3-C4-C5 53°; O1-C2-C10-N11 178°; N3 on C4 equatorial", "energy_above_the_lowest_ev": 0.186}

C(#C[C@@]12CCCC[C@H]1OCC2)[C@]12CCNC[C@@H]1OCNC2

{"conformer": "1", "shape": "C2 on C3 axial; C11 on C3 equatorial; O9 on C8 equatorial; C1 on C12 axial; C21 on C12 equatorial; O18 on C17 equatorial; C1 on C12 axial; C13 on C12 equatorial; C16 on C17 equatorial", "energy_above_the_lowest_ev": 0.000}
{"conformer": "2", "shape": "differs in other angles", "energy_above_the_lowest_ev": 0.298}
{"conformer": "3", "shape": "differs in other angles", "energy_above_the_lowest_ev": 0.368}

C(#C[C@@]12CCNC[C@@H]1OCNC2)[C@@]12CCCC[C@@H]1OCC2

{"conformer": "1", "shape": "differs in other angles", "energy_above_the_lowest_ev": 0.000}
{"conformer": "2", "shape": "differs in other angles", "energy_above_the_lowest_ev": 0.047}
{"conformer": "3", "shape": "differs in other angles", "energy_above_the_lowest_ev": 0.260}
{"conformer": "4", "shape": "differs in other angles", "energy_above_the_lowest_ev": 0.291}

C#CC/N=C(\Cc1ccc(C#N)cc1)OC

{"conformer": "1", "shape": "C2-C3-N4-C5 76°; N4-C5-C6-C7 80°; C5-C6-C7-C8 49°; N4-C5-O15-C16 0°", "energy_above_the_lowest_ev": 0.000}
{"conformer": "2", "shape": "C2-C3-N4-C5 76°; N4-C5-C6-C7 76°; C5-C6-C7-C8 -137°; N4-C5-O15-C16 0°", "energy_above_the_lowest_ev": 0.002}
{"conformer": "3", "shape": "C2-C3-N4-C5 97°; N4-C5-C6-C7 -72°; C5-C6-C7-C8 126°; N4-C5-O15-C16 1°", "energy_above_the_lowest_ev": 0.021}
{"conformer": "4", "shape": "C2-C3-N4-C5 79°; N4-C5-C6-C7 -127°; C5-C6-C7-C8 -101°; N4-C5-O15-C16 1°", "energy_above_the_lowest_ev": 0.021}
{"conformer": "5", "shape": "C2-C3-N4-C5 -83°; N4-C5-C6-C7 93°; C5-C6-C7-C8 54°; N4-C5-O15-C16 -2°", "energy_above_the_lowest_ev": 0.035}

C=NCC(C)C

{"conformer": "1", "shape": "C1-N2-C3-C4 124°; N2-C3-C4-C5 61°", "energy_above_the_lowest_ev": 0.000}
{"conformer": "2", "shape": "C1-N2-C3-C4 124°; N2-C3-C4-C5 -62°", "energy_above_the_lowest_ev": 0.007}